## Calculated electron affinities of radicals (isolated molecules, 298.15 K, ±2 kJ/mol)

radical: anion, electron affinity (kJ/mol)
[CH2]C(=O)NC=COS(C)(=O)=O: [CH2-]C(=O)NC=COS(C)(=O)=O, 206
CC(=O)[N]C=COS(C)(=O)=O: CC(=O)[N-]C=COS(C)(=O)=O, 278
[CH2]S(=O)(=O)OC=CNC(C)=O: [CH2-]S(=O)(=O)OC=CNC(C)=O, 289